Isomers of C11H17Cl3N2O2S (calculated, gas phase, 298.15 K, ±0.3 kcal/mol):

isomer: ΔH relative to the lowest isomer listed (kcal/mol)
- C=CN1[C@@](Cl)(N(C)CC(=O)OC)[C@@H](Cl)CC[C@]1(S)Cl: 0.0
- C=CN1[C@@](Cl)(N(C)CC(=O)OC)[C@@H](Cl)CC[C@@]1(S)Cl: 0.9
- C=CN1[C@@](Cl)(N(C)CC(=O)OC)[C@H](Cl)CC[C@@]1(S)Cl: 3.7
- C=CN1[C@@](Cl)(N(C)CC(=O)OC)[C@H](Cl)CC[C@]1(S)Cl: 4.1